Enthalpies of homolysis (calculated, isolated molecules, 298.15 K, machine-learned potential, ±0.5 kcal/mol):

CS(=O)CC(=O)C(O)C(N)=O

bond: radicals formed, enthalpy of homolysis (kcal/mol)
N-H: CS(=O)CC(=O)C(O)C([NH])=O + [H], 116.5
O-H: CS(=O)CC(=O)C([O])C(N)=O + [H], 110.0
C-N: CS(=O)CC(=O)C(O)[C]=O + [NH2], 102.5
C-H: [CH2]S(=O)CC(=O)C(O)C(N)=O + [H], 101.9
C-H: CS(=O)[CH]C(=O)C(O)C(N)=O + [H], 94.5
C-O: CS(=O)CC(=O)[CH]C(N)=O + [OH], 89.7
C-C: [CH2]S(C)=O + NC(=O)C(O)[C]=O, 88.0
C-H: CS(=O)CC(=O)[C](O)C(N)=O + [H], 79.1
C-C: CS(=O)C[C]=O + NC(=O)[CH]O, 74.4
C-C: CS(=O)CC(=O)[CH]O + N[C]=O, 69.5
C-S: [CH3] + NC(=O)C(O)C(=O)C[S]=O, 56.0
C-S: C[S]=O + [CH2]C(=O)C(O)C(N)=O, 47.4

CS(=O)CC(=O)C(O)S

O-H: CS(=O)CC(=O)C([O])S + [H], 104.6
C-H: [CH2]S(=O)CC(=O)C(O)S + [H], 102.6
C-H: CS(=O)[CH]C(=O)C(O)S + [H], 95.2
C-C: [CH2]S(C)=O + O=[C]C(O)S, 88.1
S-H: CS(=O)CC(=O)C(O)[S] + [H], 87.9
C-C: CS(=O)C[C]=O + O[CH]S, 80.9
C-O: CS(=O)CC(=O)[CH]S + [OH], 79.0
C-H: CS(=O)CC(=O)[C](O)S + [H], 73.3
C-S: [CH3] + O=[S]CC(=O)C(O)S, 56.7
C-S: CS(=O)CC(=O)[CH]O + [SH], 55.3
C-S: C[S]=O + [CH2]C(=O)C(O)S, 48.3

CSC(O)C(C)=O

O-H: CSC([O])C(C)=O + [H], 105.6
C-H: [CH2]C(=O)C(O)SC + [H], 95.8
C-H: [CH2]SC(O)C(C)=O + [H], 95.1
C-C: CSC(O)[C]=O + [CH3], 89.0
C-O: CS[CH]C(C)=O + [OH], 82.7
C-C: CS[CH]O + C[C]=O, 79.0
C-H: CS[C](O)C(C)=O + [H], 78.0
C-S: [CH3] + CC(=O)C(O)[S], 75.5
C-S: C[S] + CC(=O)[CH]O, 56.0

CSCC(=O)C(O)CCl

O-H: CSCC(=O)C([O])CCl + [H], 106.8
C-H: CSCC(=O)C(O)[CH]Cl + [H], 98.8
C-H: [CH2]SCC(=O)C(O)CCl + [H], 94.9
C-O: CSCC(=O)[CH]CCl + [OH], 89.3
C-Cl: [CH2]C(O)C(=O)CSC + [Cl], 84.7
C-H: CS[CH]C(=O)C(O)CCl + [H], 84.3
C-C: CSC[C]=O + O[CH]CCl, 80.0
C-H: CSCC(=O)[C](O)CCl + [H], 79.6
C-C: [CH2]SC + O=[C]C(O)CCl, 79.5
C-S: [CH3] + O=C(C[S])C(O)CCl, 75.7
C-C: CSCC(=O)[CH]O + [CH2]Cl, 70.2
C-S: C[S] + [CH2]C(=O)C(O)CCl, 67.8